Computed vibrations (isolated molecules, harmonic):

C=C[C@H](OC/C=C/[C@H]1CO1)C1CCC1, C12H18O2

Harmonic vibrations (cm^-1): 21, 41, 53, 70, 77, 106, 124, 129, 183, 192, 226, 241, 300, 314, 392, 427, 452, 510, 575, 651, 701, 710, 781, 789, 805, 814, 893, 906, 921, 940, 946, 950, 962, 986, 991, 994, 1021, 1027, 1046, 1051, 1078, 1101, 1139, 1159, 1163, 1175, 1176, 1179, 1208, 1254, 1259, 1261, 1269, 1274, 1276, 1283, 1302, 1309, 1319, 1330, 1355, 1386, 1424, 1437, 1463, 1483, 1491, 1513, 1519, 1524, 1691, 1730, 2970, 2974, 3008, 3062, 3064, 3067, 3072, 3109, 3115, 3127, 3128, 3138, 3139, 3153, 3169, 3183, 3208, 3233
Zero-point energy: 174.1 kcal/mol
Entropy at 298.15 K (vibrations below 60 cm^-1 counted as 60): 519.2 J/(mol K)
Rotational constants (GHz): 1.010, 0.322, 0.267

C=C[C@H](OC/C=C\[C@H]1CO1)C1CCC1, C12H18O2

Harmonic vibrations (cm^-1): 19, 46, 61, 79, 86, 105, 137, 145, 172, 244, 252, 286, 313, 350, 394, 423, 454, 486, 508, 634, 698, 724, 739, 792, 817, 832, 866, 903, 913, 927, 938, 950, 955, 965, 986, 995, 998, 1023, 1044, 1065, 1102, 1112, 1118, 1157, 1164, 1174, 1191, 1203, 1205, 1244, 1260, 1266, 1272, 1272, 1284, 1289, 1307, 1310, 1328, 1355, 1364, 1406, 1419, 1464, 1466, 1485, 1493, 1495, 1521, 1527, 1690, 1712, 3001, 3026, 3052, 3057, 3064, 3067, 3076, 3106, 3116, 3122, 3134, 3138, 3145, 3148, 3165, 3193, 3204, 3233
Zero-point energy: 174.4 kcal/mol
Entropy at 298.15 K (vibrations below 60 cm^-1 counted as 60): 509.4 J/(mol K)
Rotational constants (GHz): 0.788, 0.566, 0.386

C=C[C@H](OC/C=C\[C@@H]1CO1)C1CCC1, C12H18O2

Harmonic vibrations (cm^-1): 16, 36, 57, 63, 73, 85, 106, 134, 156, 221, 249, 278, 292, 349, 374, 420, 450, 495, 510, 629, 690, 728, 740, 787, 814, 835, 867, 910, 928, 935, 938, 948, 960, 965, 997, 998, 1021, 1033, 1039, 1073, 1097, 1109, 1128, 1154, 1163, 1173, 1187, 1205, 1207, 1241, 1257, 1261, 1271, 1275, 1279, 1281, 1290, 1304, 1316, 1344, 1360, 1400, 1439, 1463, 1467, 1482, 1490, 1510, 1517, 1526, 1690, 1726, 2963, 2965, 3006, 3053, 3055, 3061, 3069, 3103, 3117, 3122, 3134, 3140, 3143, 3151, 3163, 3196, 3231, 3235
Zero-point energy: 174.0 kcal/mol
Entropy at 298.15 K (vibrations below 60 cm^-1 counted as 60): 521.6 J/(mol K)
Rotational constants (GHz): 0.901, 0.405, 0.300